A relaxed molecule: calculated positions (pm); atoms in the order of the SMILES, hydrogens last

atom x y z
O1 50.1 114.7 244.8
C2 64.9 138.3 127.7
C3 -43.2 107.9 25.6
C4 -81.8 -39.2 24.8
C5 30.9 -129.1 -18.5
C6 30.9 -272.4 25.6
C7 132.0 -176.5 82.4
O8 9.3 147.6 -102.8
C9 -72.6 221.1 -178.6
F10 -189.1 159.6 -203.1
F11 -103.1 338.6 -122.1
F12 -12.8 244.6 -293.8
H13 156.6 184.7 87.8
H14 -129.5 169.9 50.5
H15 -168.2 -51.9 -40.5
H16 -112.9 -64.5 126.4
H17 68.5 -110.2 -118.0
H18 -49.1 -304.3 90.7
H19 65.3 -347.0 -44.3
H20 119.0 -145.3 185.0
H21 234.6 -186.5 50.5

Bonds of each atom but hydrogen, with their lengths:
O1: C2 120.4
C2: O1 120.4, C3 151.8, H13 110.2
C3: C2 151.8, C4 152.1, O8 144.3, H14 109.1
C4: C3 152.1, C5 150.5, H15 109.0, H16 109.2
C5: C4 150.5, C6 149.9, C7 150.5, H17 108.0
C6: C5 149.9, C7 150.5, H18 108.0, H19 107.9
C7: C5 150.5, C6 150.5, H20 108.0, H21 107.9
O8: C3 144.3, C9 133.6
C9: O8 133.6, F10 134.0, F11 133.9, F12 131.9
F10: C9 134.0
F11: C9 133.9
F12: C9 131.9

Double bond: O1=C2

SMILES: O=C[C@H](CC1CC1)OC(F)(F)F